## Reaction enthalpies from bond strengths (calculated, isolated molecules, 298.15 K, bond dissociation enthalpies in kJ/mol, ±2 kJ/mol)

C#CN1C=CC=CC1 + water (O) → ON1C=CC=CC1 + acetylene (C#C): ΔH 167.6 kJ/mol
  broken: N-C in C#CN1C=CC=CC1 394.2, O-H in water (O) 496.4
  formed: N-O in ON1C=CC=CC1 165.8, C-H in acetylene (C#C) 557.2